Bonds broken and formed, computed (gas phase, 298.15 K, bond dissociation enthalpies in kJ/mol, from a machine-learned potential, ±2 kJ/mol):

CC(C)(C=O)CC#N + N (ammonia) → CC(C)(C=O)CN + C#N (hydrogen cyanide); broken C-C in CC(C)(C=O)CC#N 507.9, N-H in N (ammonia) 448.6; formed C-N in CC(C)(C=O)CN 361.7, C-H in C#N (hydrogen cyanide) 528.3; ΔH 956.5 - 890.0 = 66.5 kJ/mol

CC(C)(C=O)CC(=O)O + CCl (chloromethane) → CC=O (acetaldehyde) + CC(C)(Cl)CC(=O)O; broken C-C in CC(C)(C=O)CC(=O)O 337.4, C-Cl in CCl (chloromethane) 349.7; formed C-C in CC=O (acetaldehyde) 353.0, C-Cl in CC(C)(Cl)CC(=O)O 350.8; ΔH 687.1 - 703.8 = -16.7 kJ/mol